**Conformers of N[C@@H]1CCCC[C@@H]1/C=C\c1ccccc1, calculated (isolated molecules, atoms numbered as in the SMILES, hydrogens last, machine-learned potential, ±0.4 kJ/mol)**

conformer: shape | energy above the lowest (kJ/mol)
- 1: H16-N1-C2-C3 -54°; C6-C7-C8-C9 123°; C8-C9-C10-C11 41°; N1 on C2 equatorial; C8 on C7 axial | 0.0
- 2: H16-N1-C2-C3 -50°; C6-C7-C8-C9 114°; C8-C9-C10-C11 138°; N1 on C2 axial; C8 on C7 equatorial | 3.0
- 3: H16-N1-C2-C3 -66°; C6-C7-C8-C9 104°; C8-C9-C10-C11 -40°; N1 on C2 equatorial; C8 on C7 axial | 6.2
- 4: H16-N1-C2-C3 -174°; C6-C7-C8-C9 169°; C8-C9-C10-C11 -52°; N1 on C2 axial; C8 on C7 equatorial | 6.6